## Calculated bond dissociation enthalpies (gas phase, 298.15 K, machine-learned potential, ±2 kJ/mol)

### NCc1cocc1Br

bond	radicals formed	bond dissociation enthalpy (kJ/mol)
C-N	[NH2] + [CH2]c1cocc1Br	313
C-H	N[CH]c1cocc1Br + [H]	346
C-Br	NCc1[c]coc1 + [Br]	366
N-H	[NH]Cc1cocc1Br + [H]	423
C-C	[CH2]N + Brc1[c]coc1	439
C-H	NCc1[c]occ1Br + [H]	502
C-H	NCc1co[c]c1Br + [H]	507

### CC(=O)CC(O)C(O)Cl

bond	radicals formed	bond dissociation enthalpy (kJ/mol)
C-C	[CH2]C(C)=O + O[CH]C(O)Cl	343
C-Cl	CC(=O)CC(O)[CH]O + [Cl]	348
C-C	C[C]=O + [CH2]C(O)C(O)Cl	357
C-C	CC(=O)C[CH]O + O[CH]Cl	358
C-C	[CH3] + O=[C]CC(O)C(O)Cl	361
C-H	CC(=O)C[C](O)C(O)Cl + [H]	383
C-H	CC(=O)[CH]C(O)C(O)Cl + [H]	391
C-O	CC(=O)C[CH]C(O)Cl + [OH]	401
C-H	CC(=O)CC(O)[C](O)Cl + [H]	402
C-H	[CH2]C(=O)CC(O)C(O)Cl + [H]	405
C-O	CC(=O)CC(O)[CH]Cl + [OH]	411
O-H	CC(=O)CC(O)C([O])Cl + [H]	439
O-H	CC(=O)CC([O])C(O)Cl + [H]	452